Geometry of CC(C)(CC(F)F)O[C@]12CCC[C@H]1CC[C@H](NN)C2, C14H26F2N2O (calculated, isolated molecules, Å, at the energy minimum):

45
CC(C)(CC(F)F)O[C@]12CCC[C@H]1CC[C@H](NN)C2
C 0.959 0.220 -1.648
H -2.519 -1.071 1.512
H 2.578 -1.209 -1.746
C 2.447 -0.127 -1.676
H 2.263 2.612 1.760
H 1.973 -1.214 0.774
H -0.920 0.706 1.242
H 2.975 0.331 -2.511
H -1.505 -3.380 -2.254
H 0.836 1.284 -1.862
O -0.104 -1.341 0.008
C 0.493 -0.051 -0.199
C 1.814 -0.145 0.623
C 2.919 0.358 -0.308
H 2.637 0.395 2.540
N -0.511 3.383 1.135
H 0.932 0.007 2.551
H 0.373 -0.321 -2.385
N -1.172 4.039 0.057
H -2.687 -0.288 -0.481
C -0.696 -2.770 -1.852
H -1.241 -3.638 0.546
H -0.281 -2.183 -2.669
H 2.973 1.450 -0.302
H 0.974 2.629 -0.149
C -2.251 -2.121 1.609
H 0.887 2.334 2.814
C 1.707 0.525 1.983
H -0.595 4.023 -0.781
H -1.750 -0.192 -1.972
H 0.022 4.096 1.613
C -2.214 -0.875 -1.265
H 0.082 -3.430 -1.471
H -2.814 -3.198 -0.124
H -1.162 1.343 -0.385
H -2.017 3.526 -0.148
C -1.896 -2.800 0.308
H -2.995 -1.421 -1.795
F -3.315 -2.762 2.182
C 0.393 2.307 0.731
H 3.899 -0.022 -0.022
C 1.359 2.013 1.883
C -0.405 1.067 0.348
C -1.211 -1.887 -0.717
F -1.233 -2.202 2.503

Rotational constants (GHz): 0.462, 0.270, 0.236